Computed tautomers (isolated molecules, 298.15 K, ±0.014 eV)

tautomer A: tautomer B | ΔH (A to B) (eV) | ΔG (A to B) (eV) | B at equilibrium (%)
CO[SiH2]OC(C)=O: C=C(O)O[SiH2]OC | 1.099 | 1.099 | <1
C[SiH2]OCC(C)=O: C=C(O)CO[SiH2]C | 0.492 | 0.517 | <1
C[SiH2]OCC(C)=O: C[SiH2]OC=C(C)O | 0.299 | 0.308 | <1
N#C[SiH2]OCC=O: N#C[SiH2]OC=CO | 0.298 | 0.273 | <1
O=C(O)CCO[SiH3]: OC(O)=CCO[SiH3] | 0.993 | 0.994 | <1
O=CCO[SiH2]CO: OC=CO[SiH2]CO | 0.177 | 0.189 | <1